Computed positions (pm) and forces (nN, ±0.014), distorted molecules. Atoms in the order of the SMILES, hydrogens last

# C=C[C@@H](N/C=C/c1ccc(F)cc1)C(=O)OC

Energy above the relaxed shape: 73 zJ

atom	x (pm)	y (pm)	z (pm)	Fx (nN)	Fy (nN)	Fz (nN)
C1	-79.2	-181.7	-227.7	0.158	1.353	-0.304
C2	-92.8	-48.1	-227.3	0.758	-1.168	-0.541
C3	-146.5	30.5	-110.8	-1.232	-1.070	-0.476
N4	-62.3	138.7	-75.3	1.271	0.521	1.062
C5	41.6	119.3	16.4	-1.367	0.803	-0.869
C6	91.5	0.9	53.7	-0.931	-0.564	-0.820
C7	200.8	-11.7	145.8	2.825	-2.372	1.243
C8	244.6	84.0	237.3	-3.213	2.828	-1.323
C9	350.2	70.8	321.5	2.406	-0.312	1.357
C10	423.5	-46.7	318.3	-4.373	-2.677	-3.809
F11	520.2	-67.8	399.1	3.955	-0.062	3.230
C12	385.0	-155.7	235.2	-2.552	4.927	-0.955
C13	275.1	-132.0	146.5	1.489	-0.560	1.435
C14	-281.5	87.5	-148.6	-3.223	1.401	-0.712
O15	-311.1	206.4	-149.4	1.113	-2.259	0.163
O16	-373.5	-8.7	-181.3	2.982	1.014	1.074
C17	-501.7	40.4	-214.9	-0.874	-1.084	-1.104
H18	-35.6	-234.6	-311.8	-0.254	0.173	0.218
H19	-109.5	-238.2	-141.5	-0.112	-0.433	0.281
H20	-59.4	11.8	-312.1	-0.195	-0.200	0.322
H21	-167.2	-38.3	-27.0	0.331	0.165	-0.129
H22	-112.4	226.0	-71.4	0.191	0.214	0.173
H23	81.9	212.2	56.3	-0.062	-0.306	-0.240
H24	54.4	-93.0	9.6	0.293	0.980	0.315
H25	187.5	178.2	240.8	0.551	-0.729	0.195
H26	382.2	148.9	390.9	-0.459	-0.294	-0.463
H27	441.8	-244.3	233.2	0.739	-1.436	0.053
H28	248.3	-211.3	78.0	-0.145	-0.045	-0.064
H29	-496.0	104.4	-303.2	-0.118	-0.144	0.232
H30	-546.7	94.7	-133.3	-0.087	0.237	0.379
H31	-558.0	-52.1	-236.5	0.135	1.099	0.077

# COC[C@H]1CC[C@H](N(C)C)CC1

Energy above the relaxed shape: 1049 zJ

atom	x (pm)	y (pm)	z (pm)	Fx (nN)	Fy (nN)	Fz (nN)
C1	173.3	12.1	457.5	-9.302	-12.830	-4.245
O2	165.4	13.4	310.1	3.273	3.073	4.916
C3	72.6	-74.3	253.9	-2.519	-2.162	21.342
C4	70.7	-55.1	127.3	-6.024	2.068	-20.531
C5	-25.6	-166.8	43.7	-4.219	11.936	7.638
C6	-37.6	-130.9	-95.4	2.593	-6.637	-2.771
C7	-84.5	-6.6	-139.2	-1.078	7.498	8.926
N8	-108.5	19.2	-268.0	1.119	-3.863	-9.161
C9	16.9	15.9	-350.9	-5.224	4.364	-6.222
C10	-196.2	124.1	-304.9	-0.973	2.361	2.735
C11	11.5	100.4	-78.5	-2.973	3.991	5.182
C12	12.3	92.1	84.7	17.148	-7.462	-9.839
H13	240.7	65.9	498.7	7.388	6.465	2.949
H14	197.2	-107.1	496.8	-0.647	4.736	-1.937
H15	72.3	26.5	506.6	1.452	0.485	-1.328
H16	-23.7	-55.1	316.8	0.761	0.056	-2.500
H17	95.0	-169.6	301.4	0.615	-1.686	-1.401
H18	164.7	-67.1	81.1	2.256	0.126	-0.665
H19	15.4	-253.1	68.3	2.030	-6.849	1.055
H20	-125.8	-139.5	106.7	2.811	-2.293	-2.568
H21	56.3	-149.9	-139.1	2.895	-0.189	-0.966
H22	-92.6	-205.5	-145.4	-2.033	-1.990	-0.959
H23	-177.7	0.8	-80.2	-0.391	1.057	-0.638
H24	84.0	-63.8	-350.0	1.076	-2.346	1.579
H25	-12.9	20.8	-470.9	0.481	-0.465	4.720
H26	65.9	112.3	-341.8	1.008	0.141	0.481
H27	-292.5	128.5	-252.1	0.298	-1.608	0.232
H28	-158.2	220.9	-274.0	0.961	1.099	-0.375
H29	-222.2	131.9	-407.0	0.339	-0.710	-1.984
H30	-30.4	206.8	-94.2	1.070	-2.434	-0.441
H31	110.4	97.2	-119.2	0.952	-0.321	-0.226
H32	-70.7	99.3	118.0	-17.169	1.397	6.431
H33	76.8	153.7	137.0	2.025	2.997	0.573

# COC[C@@H]1C=CCC[C@H]1CCl

Energy above the relaxed shape: 63 zJ

atom	x (pm)	y (pm)	z (pm)	Fx (nN)	Fy (nN)	Fz (nN)
C1	319.3	-132.1	-38.8	-0.699	0.819	-0.975
O2	186.7	-89.7	-45.2	-2.539	0.887	0.490
C3	125.3	-73.8	84.5	2.713	-2.825	-0.301
C4	-17.1	-32.4	74.7	-0.772	-1.182	-2.184
C5	-100.9	-145.5	16.1	-1.794	0.772	-1.167
C6	-205.6	-124.2	-68.6	2.273	0.327	1.414
C7	-245.9	14.8	-114.3	-4.551	-2.069	2.684
C8	-182.4	120.5	-29.9	-1.016	1.192	1.614
C9	-36.3	91.7	-11.1	0.499	2.243	2.618
C10	37.7	215.9	46.2	0.223	-2.170	0.317
Cl11	-12.5	258.5	212.9	-0.178	0.026	-0.127
H12	377.4	-58.9	13.8	1.012	0.389	0.774
H13	324.2	-228.3	6.3	0.550	-1.395	0.871
H14	354.1	-137.7	-141.2	0.214	-0.123	-0.160
H15	135.8	-172.8	137.9	-0.492	1.192	-0.521
H16	185.0	-4.7	141.8	0.324	0.841	0.475
H17	-52.1	-14.8	175.0	-0.194	0.416	0.834
H18	-75.8	-246.8	46.5	-0.082	0.153	-0.008
H19	-262.3	-209.3	-102.7	-0.110	-0.099	-0.274
H20	-224.6	28.8	-216.1	0.550	0.199	-2.391
H21	-362.5	17.7	-104.5	3.090	0.285	-0.438
H22	-232.7	128.7	70.2	0.678	-0.328	-1.265
H23	-193.1	219.0	-75.4	-0.190	0.088	-0.218
H24	8.4	78.0	-106.6	0.782	-0.623	-1.444
H25	21.7	302.0	-15.3	-0.202	0.732	-0.445
H26	144.2	194.5	53.8	-0.089	0.250	-0.173

# O=C(O)/C=C/C1CCC1

Energy above the relaxed shape: 264 zJ

atom	x (pm)	y (pm)	z (pm)	Fx (nN)	Fy (nN)	Fz (nN)
O1	64.0	316.3	152.8	-5.248	6.853	-1.850
C2	126.4	222.8	175.9	5.932	-5.516	2.038
O3	234.4	225.3	258.2	0.733	0.655	0.869
C4	114.7	88.3	122.0	1.505	-2.700	0.399
C5	18.2	65.3	33.9	5.407	-9.219	2.639
C6	-15.3	-64.8	-27.1	5.803	-5.959	1.413
C7	-151.8	-131.4	-23.1	-3.756	3.460	2.460
C8	-137.8	-172.8	-167.2	6.116	-6.673	3.217
C9	-19.5	-79.4	-178.3	-1.221	4.672	-2.566
H10	246.5	316.9	288.2	-0.244	-0.496	-0.156
H11	190.6	11.1	156.6	-2.064	1.742	-0.859
H12	-39.4	136.7	9.9	-6.790	8.774	-2.797
H13	60.4	-154.3	8.7	-2.187	3.731	-0.743
H14	-227.0	-45.7	-14.2	0.834	-1.963	-0.010
H15	-171.0	-205.6	56.9	0.084	0.759	-0.926
H16	-216.9	-168.0	-229.9	-3.746	0.250	-3.148
H17	-94.2	-286.8	-162.1	-1.844	4.031	-0.859
H18	65.6	-99.1	-240.2	1.131	-1.228	0.255
H19	-49.3	20.6	-221.3	-0.444	-1.170	0.626

# COP(OC)OCBr

Energy above the relaxed shape: 582 zJ

atom	x (pm)	y (pm)	z (pm)	Fx (nN)	Fy (nN)	Fz (nN)
C1	12.5	253.1	-31.0	4.974	-7.925	-5.994
O2	118.5	169.3	41.3	-1.509	-0.106	-0.163
P3	102.8	11.6	55.5	-3.249	1.203	-7.882
O4	64.3	-13.7	-134.5	3.918	-1.268	3.363
C5	54.5	-150.7	-177.0	-7.439	0.527	8.013
O6	-61.7	3.0	71.4	0.361	-4.276	7.069
C7	-81.2	-83.7	203.1	5.874	1.185	-1.958
Br8	-128.6	-266.2	165.0	0.975	-0.358	-0.501
H9	45.6	341.3	-4.1	1.370	7.400	2.064
H10	-84.6	225.2	-5.5	-2.103	-0.692	0.662
H11	41.7	234.8	-144.9	-1.915	0.648	3.899
H12	33.6	-162.8	-273.5	0.829	0.419	-7.094
H13	115.8	-231.0	-136.4	0.744	0.898	0.270
H14	-64.2	-179.7	-147.9	4.364	0.122	0.184
H15	-167.9	-59.8	250.2	-3.468	2.846	1.771
H16	13.7	-74.2	280.5	-3.725	-0.619	-3.700

# O=C(O)Cc1cccc(Cc2ccccc2)c1

Energy above the relaxed shape: 116 zJ

atom	x (pm)	y (pm)	z (pm)	Fx (nN)	Fy (nN)	Fz (nN)
O1	487.2	143.7	72.0	-4.604	0.971	0.615
C2	364.3	158.7	85.6	4.429	-0.950	-1.516
O3	298.1	267.4	42.5	0.801	0.515	-0.186
C4	272.7	54.2	140.5	-0.087	-0.544	3.706
C5	204.8	-30.2	35.6	3.132	1.384	0.931
C6	276.9	-138.3	-14.4	-2.983	-1.094	-2.321
C7	213.6	-212.5	-116.8	0.622	-0.336	-0.511
C8	90.2	-178.8	-173.2	0.278	4.311	4.745
C9	23.1	-64.7	-116.6	1.011	-0.570	-0.717
C10	-111.7	-22.0	-168.6	-1.014	-0.233	-1.091
C11	-218.3	-3.1	-60.4	3.110	1.868	-2.841
C12	-268.5	125.2	-38.2	-1.002	-0.682	1.359
C13	-359.6	142.0	66.1	-0.291	2.721	-1.515
C14	-399.0	35.3	142.8	-2.450	0.288	2.551
C15	-347.1	-88.7	122.1	2.178	-3.042	-1.455
C16	-251.7	-109.5	15.8	-4.613	2.154	4.684
C17	85.8	13.1	-16.2	-1.188	-3.808	-2.254
H18	364.1	326.6	1.2	-0.505	-0.626	0.427
H19	334.6	-11.4	208.5	-0.956	1.147	-1.279
H20	197.1	104.8	206.1	0.830	-0.620	-1.008
H21	374.3	-168.1	19.5	0.214	0.177	0.483
H22	261.9	-299.6	-158.5	0.455	-0.136	0.147
H23	41.7	-233.9	-247.5	-0.690	-1.379	-1.626
H24	-99.5	72.6	-225.9	-0.303	-0.973	0.427
H25	-149.9	-100.6	-238.1	0.584	0.982	0.389
H26	-237.8	207.9	-100.1	0.038	0.072	-0.068
H27	-406.7	240.4	82.6	0.680	-0.925	-0.070
H28	-476.4	49.2	222.1	1.312	-0.078	-1.143
H29	-375.0	-174.0	186.3	0.181	0.928	-0.729
H30	-211.3	-203.3	5.0	1.580	-3.128	-0.786
H31	33.6	93.5	27.0	-0.750	1.607	0.655

# CC(=O)NCC#CCC(=O)O

Energy above the relaxed shape: 448 zJ

atom	x (pm)	y (pm)	z (pm)	Fx (nN)	Fy (nN)	Fz (nN)
C1	-291.4	62.9	-88.3	4.847	-3.645	-4.497
C2	-146.7	91.5	-47.4	-4.459	2.412	4.954
O3	-59.7	94.5	-127.4	3.311	-0.265	-1.587
N4	-129.6	133.8	90.7	-1.071	-1.723	-5.009
C5	2.4	158.7	139.4	-2.806	-8.185	6.992
C6	91.2	40.8	123.4	-4.306	6.789	1.076
C7	162.3	-45.6	90.9	4.684	-7.592	-2.676
C8	236.2	-162.9	37.6	5.662	3.890	2.222
C9	215.9	-199.2	-101.3	3.290	0.306	-11.398
O10	288.4	-281.9	-167.9	-5.951	5.076	5.644
O11	138.4	-105.2	-182.5	10.990	-13.142	-4.548
H12	-323.4	127.7	-169.9	0.391	-0.360	0.106
H13	-293.0	-47.4	-118.8	0.168	2.497	-0.270
H14	-355.7	64.1	-13.2	-4.469	0.950	5.518
H15	-202.2	117.9	157.3	-0.477	-0.356	-0.076
H16	-12.2	170.3	251.1	0.675	0.628	-1.931
H17	34.6	240.5	98.1	3.850	7.032	-3.415
H18	360.2	-142.8	49.2	-5.276	-0.566	-0.811
H19	227.1	-250.3	92.6	-0.800	-2.407	2.356
H20	85.3	-50.6	-144.3	-8.253	8.662	7.350